# Geometry and vibrations, calculated (isolated molecules, Å, at the energy minimum)

## CS(=O)(=O)[C@@H](Br)CO, C3H7BrO3S

15
CS(=O)(=O)[C@@H](Br)CO
O 0.490 1.294 -1.162
H -1.574 1.215 -1.346
H -0.571 -1.255 -0.631
C -0.592 -0.584 0.224
H -1.817 1.017 0.981
O -2.276 0.640 -1.020
C 2.188 -0.438 -0.222
H 2.370 -1.045 0.659
H -2.687 -0.476 0.605
C -1.907 0.199 0.260
O 0.942 1.293 1.275
H 2.023 -1.047 -1.107
S 0.773 0.573 0.052
Br -0.370 -1.642 1.821
H 3.008 0.257 -0.388

Frequencies (harmonic, cm-1): 55, 139, 154, 183, 198, 206, 280, 317, 346, 380, 501, 509, 531, 676, 773, 788, 960, 974, 995, 1066, 1094, 1167, 1177, 1203, 1300, 1354, 1373, 1390, 1450, 1458, 1463, 1514, 3035, 3065, 3120, 3128, 3169, 3185, 3774
Zero-point energy: 289.8 kJ/mol
Entropy at 298.15 K (vibrations below 60 cm^-1 counted as 60): 405.0 J/(mol K)
Rotational constants (GHz): 1.570, 0.968, 0.697

## NNCOc1cnc[nH]1, C4H8N4O

17
NNCOc1cnc[nH]1
H -0.623 2.795 0.773
O 0.615 0.931 -0.646
H -0.063 1.132 2.108
C -0.759 1.361 -0.627
C 0.803 -0.410 -0.688
N 1.481 -2.506 -1.110
H -0.862 2.121 -1.399
N -0.983 1.027 1.694
H -1.398 0.508 -0.844
N 0.231 -1.258 0.228
H -0.398 -0.952 0.957
C 1.569 -1.187 -1.507
C 0.671 -2.511 -0.081
H -1.670 1.259 2.398
H 0.363 -3.381 0.472
N -1.150 1.945 0.612
H 2.173 -0.875 -2.339

Frequencies (harmonic, cm-1): 74, 106, 152, 202, 303, 363, 398, 436, 568, 630, 673, 715, 736, 792, 810, 827, 924, 954, 972, 1019, 1037, 1108, 1130, 1169, 1241, 1262, 1277, 1318, 1331, 1385, 1415, 1448, 1500, 1518, 1527, 1638, 1672, 3076, 3142, 3261, 3273, 3467, 3511, 3568, 3581
Zero-point energy: 367.9 kJ/mol
Entropy at 298.15 K (vibrations below 60 cm^-1 counted as 60): 372.6 J/(mol K)
Rotational constants (GHz): 4.092, 1.073, 0.895